Bond lengths and angles (calculated, isolated molecules, atoms numbered as in the SMILES, hydrogens last)

**COC1=C[C@@H]1c1ccc(OC)cc1**

| bond | length (Å) |
| --- | --- |
| C1-O2 | 1.429 |
| O2-C3 | 1.325 |
| C3=C4 | 1.295 |
| C4-C5 | 1.540 |
| C5-C6 | 1.495 |
| C6:C7 | 1.397 |
| C7:C8 | 1.385 |
| C8:C9 | 1.394 |
| C9-O10 | 1.362 |
| O10-C11 | 1.412 |
| C9:C12 | 1.392 |
| C12:C13 | 1.393 |
| C5-C3 | 1.475 |
| C13:C6 | 1.390 |

| angle | value (degrees) |
| --- | --- |
| C1-O2-C3 | 112.1 |
| O2-C3-C4 | 150.9 |
| O2-C3-C5 | 141.8 |
| C4-C3-C5 | 67.2 |
| C3-C4-C5 | 62.0 |
| C4-C5-C6 | 121.2 |
| C4-C5-C3 | 50.8 |
| C6-C5-C3 | 121.8 |
| C5-C6-C7 | 120.0 |
| C5-C6-C13 | 122.0 |
| C7-C6-C13 | 117.9 |
| C6-C7-C8 | 121.3 |
| C7-C8-C9 | 120.0 |
| C8-C9-O10 | 115.9 |

**CO[C@@H]1C=C1Br**

| bond | length (Å) |
| --- | --- |
| C1-O2 | 1.415 |
| O2-C3 | 1.395 |
| C3-C4 | 1.494 |
| C4=C5 | 1.298 |
| C5-Br6 | 1.844 |
| C5-C3 | 1.477 |

| angle | value (degrees) |
| --- | --- |
| C1-O2-C3 | 111.4 |
| O2-C3-C4 | 117.6 |
| O2-C3-C5 | 120.3 |
| C4-C3-C5 | 51.8 |
| C3-C4-C5 | 63.4 |
| C4-C5-Br6 | 148.0 |
| C4-C5-C3 | 64.7 |
| Br6-C5-C3 | 147.2 |